Bonds broken and formed, calculated (gas phase, 298.15 K, bond dissociation enthalpies in kcal/mol, ±0.5 kcal/mol):

N#CCNC(=O)NC1CO1 + Br → N#CCNC(=O)NBr + C1CO1; broken N-C in N#CCNC(=O)NC1CO1 100.5, Br-H in Br 87.2; formed N-Br in N#CCNC(=O)NBr 52.6, C-H in C1CO1 103.9; ΔH 187.7 - 156.5 = 31.2 kcal/mol